Calculated reaction enthalpies from bond strengths (isolated molecules, 298.15 K, bond dissociation enthalpies in kcal/mol, machine-learned potential, ±0.6 kcal/mol)

O=C(OCF)c1cccc(CO)c1 + methane, C -> CCF + O=C(O)c1cccc(CO)c1: ΔH -4.2 kcal/mol
  broken: C-O in O=C(OCF)c1cccc(CO)c1 93.5, C-H in methane, C 104.7
  formed: C-C in CCF 92.8, O-H in O=C(O)c1cccc(CO)c1 109.6

O=C(OCO)c1cccc(Br)c1 + hydrogen fluoride, F -> O=C(OCF)c1cccc(Br)c1 + water, O: ΔH 3.7 kcal/mol
  broken: C-O in O=C(OCO)c1cccc(Br)c1 100.5, F-H in hydrogen fluoride, F 136.3
  formed: C-F in O=C(OCF)c1cccc(Br)c1 114.5, O-H in water, O 118.6